# Calculated electron affinities of radicals (isolated molecules, 298.15 K, ±0.6 kcal/mol)

{"radical": "COCOC(=O)c1cccc(C[NH])c1", "anion": "COCOC(=O)c1cccc(C[NH-])c1", "electron_affinity_kcal_per_mol": 29.4}
{"radical": "COCOC(=O)c1cccc(C[O])c1", "anion": "COCOC(=O)c1cccc(C[O-])c1", "electron_affinity_kcal_per_mol": 55.5}